Computed bonds broken and formed (gas phase, 298.15 K, bond dissociation enthalpies in kcal/mol, from a machine-learned potential, ±0.5 kcal/mol)

CC(=O)c1cnnn1C + hydrogen, [H][H] → CC(=O)c1cnn[nH]1 + methane, C; broken N-C in CC(=O)c1cnnn1C 96.1, H-H in hydrogen, [H][H] 104.1; formed N-H in CC(=O)c1cnn[nH]1 109.6, C-H in methane, C 104.7; ΔH 200.2 - 214.3 = -14.1 kcal/mol